**Calculated effects of one substituent (gas phase, 298.15 K, ±0.02 eV)**

**Bond dissociation enthalpy**

| substituent | molecule | product | bond dissociation enthalpy (eV) |
| --- | --- | --- | --- |
| tert-butyl | CC(C)(C)c1ccnc([N+](=O)[O-])n1 | CC(C)(C)c1[c]cnc([N+](=O)[O-])n1 + [H] | 4.966 |
| methylthio | CSc1ccnc([N+](=O)[O-])n1 | CSc1[c]cnc([N+](=O)[O-])n1 + [H] | 5.025 |
| methoxy | COc1ccnc([N+](=O)[O-])n1 | COc1[c]cnc([N+](=O)[O-])n1 + [H] | 5.077 |
| H | O=[N+]([O-])c1ncccn1 | O=[N+]([O-])c1nc[c]cn1 + [H] | 5.019 |
| amino | Nc1ccnc([N+](=O)[O-])n1 | Nc1[c]cnc([N+](=O)[O-])n1 + [H] | 5.003 |
| fluoro | O=[N+]([O-])c1nccc(F)n1 | O=[N+]([O-])c1nc[c]c(F)n1 + [H] | 5.104 |
| benzyl | O=[N+]([O-])c1nccc(Cc2ccccc2)n1 | O=[N+]([O-])c1nc[c]c(Cc2ccccc2)n1 + [H] | 5.007 |
| nitro | O=[N+]([O-])c1ccnc([N+](=O)[O-])n1 | O=[N+]([O-])c1[c]cnc([N+](=O)[O-])n1 + [H] | 5.120 |

**Hydrogenation of the C=O bond with [H][H]**

| substituent | molecule | product | reaction enthalpy (eV) |
| --- | --- | --- | --- |
| amino | C#CCC(N)C=O | C#CCC(N)CO | -0.876 |
| methoxy | C#CCC(C=O)OC | C#CCC(CO)OC | -0.925 |
| methoxymethyl | C#CCC(C=O)COC | C#CCC(CO)COC | -0.814 |
| 4-methoxyphenyl | C#CCC(C=O)c1ccc(OC)cc1 | C#CCC(CO)c1ccc(OC)cc1 | -0.762 |
| H | C#CCCC=O | C#CCCCO | -0.742 |
| fluoromethyl | C#CCC(C=O)CF | C#CCC(CO)CF | -0.819 |
| 4-fluorophenyl | C#CCC(C=O)c1ccc(F)cc1 | C#CCC(CO)c1ccc(F)cc1 | -0.763 |

**Loss of hydrogen from the alcohol**

| substituent | molecule | product | reaction enthalpy (eV) |
| --- | --- | --- | --- |
| isopropyl | CC(C)CC(O)CC#N | CC(C)CC(=O)CC#N + [H][H] | 0.715 |
| tert-butyl | CC(C)(C)CC(O)CC#N | CC(C)(C)CC(=O)CC#N + [H][H] | 0.691 |
| aminomethyl | N#CCC(O)CCN | N#CCC(=O)CCN + [H][H] | 0.809 |
| methoxy | COCC(O)CC#N | COCC(=O)CC#N + [H][H] | 0.867 |
| trifluoromethyl | N#CCC(O)CC(F)(F)F | N#CCC(=O)CC(F)(F)F + [H][H] | 0.881 |
| carboxy | N#CCC(O)CC(=O)O | N#CCC(=O)CC(=O)O + [H][H] | 0.888 |
| methylsulfonyl | CS(=O)(=O)CC(O)CC#N | CS(=O)(=O)CC(=O)CC#N + [H][H] | 0.886 |
| methylthio | CSCC(O)CC#N | CSCC(=O)CC#N + [H][H] | 0.794 |